## Calculated tautomeric equilibria (isolated molecules, 298.15 K, ±0.02 eV)

| tautomer A | tautomer B | ΔH (A to B) (eV) | ΔG (A to B) (eV) |
| --- | --- | --- | --- |
| CC(C)(C=C(O)O)Cc1ccccc1 | CC(C)(CC(=O)O)Cc1ccccc1 | -1.128 | -1.130 |
| CC(C)(C=C(O)O)S(C)(=O)=O | CC(C)(CC(=O)O)S(C)(=O)=O | -0.756 | -0.790 |
| CC(C)(CC(N)=O)C(=N)O | CC(C)(CC(N)=O)C(N)=O | -0.536 | -0.562 |
| CC(C)(CC(=N)O)C(=N)O | CC(C)(CC(N)=O)C(N)=O | -1.105 | -1.144 |
| CC(C)(C=C(N)O)C(N)=O | CC(C)(CC(N)=O)C(N)=O | -0.895 | -0.926 |
| CC(C)(C=C(N)O)C(=N)O | CC(C)(CC(N)=O)C(N)=O | -1.540 | -1.586 |
| CC(C)(CC(=N)O)S(C)(=O)=O | CC(C)(CC(N)=O)S(C)(=O)=O | -0.545 | -0.553 |
| CC(C)(C=C(N)O)S(C)(=O)=O | CC(C)(CC(N)=O)S(C)(=O)=O | -0.767 | -0.765 |
| CC(C)(CC(=N)O)[N+](=O)[O-] | CC(C)(CC(N)=O)[N+](=O)[O-] | -0.561 | -0.570 |
| CC(C)(C=C(N)O)[N+](=O)[O-] | CC(C)(CC(N)=O)[N+](=O)[O-] | -0.872 | -0.904 |
| CC(C)(CC(=N)O)c1ccccc1 | CC(C)(CC(N)=O)c1ccccc1 | -0.529 | -0.532 |
| CC(C)(C=C(N)O)c1ccccc1 | CC(C)(CC(N)=O)c1ccccc1 | -1.005 | -0.994 |
| CC(C)(C=CO)C(=O)O | CC(C)(CC=O)C(=O)O | -0.423 | -0.413 |
| CC(C)(C=CO)C(F)(F)F | CC(C)(CC=O)C(F)(F)F | -0.365 | -0.361 |